# Calculated vibrations (gas phase, harmonic)

## C=C[C@H](CC)OC(=O)CC, C8H14O2

Vibrational wavenumbers, cm⁻¹: 34, 61, 66, 85, 95, 143, 213, 222, 245, 278, 308, 368, 381, 434, 558, 594, 669, 695, 786, 813, 877, 908, 952, 969, 996, 1018, 1034, 1041, 1091, 1116, 1118, 1160, 1219, 1227, 1284, 1290, 1317, 1335, 1360, 1388, 1405, 1419, 1427, 1469, 1472, 1497, 1503, 1507, 1511, 1515, 1699, 1789, 3042, 3044, 3057, 3058, 3082, 3095, 3096, 3119, 3127, 3135, 3140, 3145, 3160, 3240
Zero-point energy: 547 kJ/mol
Entropy at 298.15 K (vibrations below 60 cm^-1 counted as 60): 457.4 J/(mol K)
Rotational constants (GHz): 2.368, 0.683, 0.592

## C=C[C@H](CC)OC(=O)COC(C)=O, C9H14O4

Vibrational wavenumbers, cm⁻¹: 24, 42, 54, 63, 85, 94, 114, 120, 156, 212, 248, 293, 301, 330, 342, 377, 449, 463, 529, 584, 601, 660, 683, 755, 787, 861, 888, 939, 954, 965, 986, 1014, 1019, 1058, 1059, 1072, 1107, 1129, 1152, 1213, 1238, 1281, 1294, 1311, 1316, 1321, 1364, 1401, 1409, 1423, 1427, 1470, 1472, 1482, 1485, 1488, 1506, 1519, 1698, 1805, 1817, 3038, 3045, 3067, 3079, 3093, 3103, 3123, 3127, 3145, 3146, 3153, 3161, 3184, 3240
Zero-point energy: 586 kJ/mol
Entropy at 298.15 K (vibrations below 60 cm^-1 counted as 60): 515.4 J/(mol K)
Rotational constants (GHz): 1.611, 0.412, 0.364

## C=C[C@H](CC)OC(=O)CP(C)C, C9H17O2P

Vibrational wavenumbers, cm⁻¹: 26, 48, 56, 75, 95, 128, 144, 165, 204, 215, 219, 240, 254, 270, 280, 319, 365, 423, 514, 568, 582, 669, 693, 722, 727, 784, 790, 798, 842, 876, 914, 926, 944, 948, 961, 974, 1012, 1019, 1051, 1100, 1120, 1143, 1177, 1212, 1288, 1300, 1320, 1322, 1333, 1336, 1386, 1398, 1423, 1453, 1457, 1462, 1467, 1480, 1480, 1494, 1505, 1516, 1698, 1772, 3028, 3033, 3044, 3046, 3062, 3078, 3096, 3114, 3123, 3124, 3125, 3129, 3130, 3142, 3152, 3164, 3254
Zero-point energy: 648 kJ/mol
Entropy at 298.15 K (vibrations below 60 cm^-1 counted as 60): 517.1 J/(mol K)
Rotational constants (GHz): 1.398, 0.469, 0.406